Geometry, calculated (isolated molecules, Å, at the energy minimum):

COCN(C)C(=O)CCCO, C7H15NO3:

Rotational constants (GHz): 2.139, 0.571, 0.541

26
COCN(C)C(=O)CCCO C7H15NO3
C 1.25 -2.31 -0.27
H 2.22 -2.65 -0.65
H 0.51 -2.56 -1.03
H -2.12 2.92 -2.54
H 1.82 -0.54 0.83
H -2.24 0.97 0.41
C 1.28 -0.80 -0.09
O -1.11 -0.85 -0.34
H 0.68 2.98 0.46
C -0.11 -0.20 -0.05
H -1.52 2.30 1.37
C 0.96 -3.06 1.02
H -2.77 1.43 -1.82
H 1.82 -0.33 -0.91
O -0.18 -2.58 1.70
C -1.49 1.75 0.43
C -1.92 2.11 -1.84
H 1.79 -2.95 1.71
H 0.85 -4.13 0.79
N -0.19 1.12 0.31
C 0.96 1.94 0.62
H 1.29 1.80 1.65
H -1.04 1.55 -2.17
O -1.71 2.71 -0.57
H 1.79 1.72 -0.05
H -0.83 -2.31 1.04

COCN(C)C(=O)CCN, C6H14N2O2:

Rotational constants (GHz): 2.552, 0.718, 0.642

24
COCN(C)C(=O)CCN C6H14N2O2
H -0.54 1.95 -1.25
H 1.47 0.60 -1.60
H -0.09 1.79 2.37
C 0.31 -0.30 -0.04
H -2.32 -0.95 2.27
H 2.42 -1.99 -0.18
N 2.68 -1.72 -1.12
C -2.64 -0.10 1.67
H 0.74 -2.35 -1.80
H 3.22 -2.48 -1.51
H -0.09 -0.04 -2.12
H -2.49 -0.33 0.62
C 0.78 -0.24 -1.48
O -1.93 1.07 2.05
H 1.73 -1.45 -2.95
H -0.19 -0.00 2.36
C -0.22 2.12 -0.23
H -0.97 2.74 0.25
C 1.46 -1.53 -1.90
N -0.13 0.87 0.51
C -0.54 0.91 1.89
H 0.73 2.65 -0.24
O 0.33 -1.34 0.60
H -3.69 0.11 1.85

COCN(C)C(=O)CN, C5H12N2O2:

Rotational constants (GHz): 2.308, 1.139, 0.900

21
COCN(C)C(=O)CN C5H12N2O2
C -0.92 0.55 2.11
H -2.41 -0.11 -0.70
C -1.53 -0.13 -0.06
H 2.71 -1.90 -1.28
H -1.28 1.17 2.92
O -1.89 0.61 1.08
H -1.64 1.90 -1.58
C 0.85 -0.08 -0.75
H 0.05 1.91 -2.15
N -0.42 0.43 -0.77
H -1.31 -1.17 0.21
C -0.60 1.78 -1.29
N 2.42 -1.97 -0.31
H 0.05 0.93 1.77
H 0.77 -1.52 0.85
O 1.79 0.55 -1.20
H 0.40 -2.18 -0.73
H -0.79 -0.48 2.46
C 1.06 -1.49 -0.20
H -0.35 2.53 -0.54
H 3.04 -1.33 0.18